Calculated conformers (gas phase, atoms numbered as in the SMILES, hydrogens last, from a machine-learned potential, ±0.004 eV):

CCc1cnnc(Nc2ccn[nH]2)n1:

| conformer | shape | ΔE (eV) |
| --- | --- | --- |
| 1 | C1-C2-C3-C4 -99°; N6-C7-N8-C9 0°; C7-N8-C9-C10 180°; hydrogen bond N13-H···N6 2.10 Å | 0.000 |
| 2 | C1-C2-C3-C4 -88°; N6-C7-N8-C9 -1°; C7-N8-C9-C10 -180°; hydrogen bond N13-H···N6 2.11 Å | 0.001 |
| 3 | C1-C2-C3-C4 -108°; N6-C7-N8-C9 -179°; C7-N8-C9-C10 179°; hydrogen bond N13-H···N14 2.13 Å | 0.030 |
| 4 | C1-C2-C3-C4 -115°; N6-C7-N8-C9 179°; C7-N8-C9-C10 -179°; hydrogen bond N13-H···N14 2.13 Å | 0.031 |
| 5 | C1-C2-C3-C4 -17°; N6-C7-N8-C9 0°; C7-N8-C9-C10 -179°; hydrogen bond N13-H···N6 2.11 Å | 0.036 |

NC(=O)c1cccc(NC(=O)CC2CC2)c1:

| conformer | shape | ΔE (eV) |
| --- | --- | --- |
| 1 | H17-N1-C2-O3 -166°; N1-C2-C4-C5 -168°; C7-C8-N9-C10 171°; C8-N9-C10-O11 2°; N9-C10-C12-C13 -22° | 0.000 |
| 2 | H17-N1-C2-O3 161°; N1-C2-C4-C5 -17°; C7-C8-N9-C10 0°; C8-N9-C10-O11 1°; N9-C10-C12-C13 -22° | 0.005 |
| 3 | H17-N1-C2-O3 9°; N1-C2-C4-C5 -17°; C7-C8-N9-C10 3°; C8-N9-C10-O11 1°; N9-C10-C12-C13 -125° | 0.065 |
| 4 | H17-N1-C2-O3 -162°; N1-C2-C4-C5 15°; C7-C8-N9-C10 -8°; C8-N9-C10-O11 3°; N9-C10-C12-C13 98° | 0.068 |
| 5 | H17-N1-C2-O3 -166°; N1-C2-C4-C5 -166°; C7-C8-N9-C10 176°; C8-N9-C10-O11 -1°; N9-C10-C12-C13 165° | 0.071 |

O=CCC(=O)[C@H](O)c1ccncc1:

| conformer | shape | ΔE (eV) |
| --- | --- | --- |
| 1 | O1-C2-C3-C4 -5°; C2-C3-C4-O5 -121°; C3-C4-C6-O7 172°; C4-C6-O7-H18 10°; C4-C6-C8-C9 -98°; hydrogen bond O7-H···O5 1.98 Å | 0.000 |
| 2 | O1-C2-C3-C4 25°; C2-C3-C4-O5 97°; C3-C4-C6-O7 28°; C4-C6-O7-H18 52°; C4-C6-C8-C9 -66°; hydrogen bond O7-H···O1 2.00 Å | 0.012 |
| 3 | O1-C2-C3-C4 -78°; C2-C3-C4-O5 -105°; C3-C4-C6-O7 -176°; C4-C6-O7-H18 1°; C4-C6-C8-C9 86°; hydrogen bond O7-H···O5 1.98 Å | 0.023 |
| 4 | O1-C2-C3-C4 -135°; C2-C3-C4-O5 -46°; C3-C4-C6-O7 -179°; C4-C6-O7-H18 4°; C4-C6-C8-C9 -101°; hydrogen bond O7-H···O5 1.99 Å | 0.030 |